Bond lengths and angles of O=C(Cc1ccc(C(F)(F)F)cc1)/N=C\B(O)O, calculated (gas phase, atoms numbered as in the SMILES, hydrogens last)

bond     length (Å)
O1=C2    1.215
C2-C3    1.516
C3-C4    1.510
C4:C5    1.395
C5:C6    1.387
C6:C7    1.391
C7-C8    1.499
C8-F9    1.336
C8-F10   1.345
C8-F11   1.336
C7:C12   1.389
C12:C13  1.389
C2-N14   1.393
N14=C15  1.280
C15-B16  1.594
B16-O17  1.352
B16-O18  1.355
C13:C4   1.394
C3-H19   1.088
C3-H20   1.087
C5-H21   1.082
C6-H22   1.080
C12-H23  1.080
C13-H24  1.082
C15-H25  1.090
O17-H26  0.965
O18-H27  0.961

angle      value (degrees)
O1-C2-C3   123.0
O1-C2-N14  123.2
C3-C2-N14  113.8
C2-C3-C4   106.7
C3-C4-C5   119.8
C3-C4-C13  120.8
C5-C4-C13  119.2
C4-C5-C6   120.6
C5-C6-C7   119.6
C6-C7-C8   119.6
C6-C7-C12  120.5
C8-C7-C12  119.8
C7-C8-F9   112.1
C7-C8-F10  111.2